## Reaction enthalpies from bond strengths (calculated, isolated molecules, 298.15 K, bond dissociation enthalpies in kJ/mol, ±2 kJ/mol)

Cc1ccc2cc(C3CC3)oc2c1 + hydrogen bromide, Br -> bromomethane, CBr + c1ccc2oc(C3CC3)cc2c1; broken C-C in Cc1ccc2cc(C3CC3)oc2c1 432, Br-H in hydrogen bromide, Br 365; formed C-Br in bromomethane, CBr 294, C-H in c1ccc2oc(C3CC3)cc2c1 473; ΔH 797 - 767 = 30 kJ/mol

Cc1ccc(C2C=CCCC2)cc1 + hydrogen fluoride, F -> fluoromethane, CF + C1=CC(c2ccccc2)CCC1; broken C-C in Cc1ccc(C2C=CCCC2)cc1 432, F-H in hydrogen fluoride, F 570; formed C-F in fluoromethane, CF 461, C-H in C1=CC(c2ccccc2)CCC1 472; ΔH 1002 - 933 = 69 kJ/mol